Proton affinities (calculated, gas phase, 298.15 K, ±0.6 kcal/mol):

CN(C)c1cc2ccccc2o1:

| ion formed | atom | proton affinity (kcal/mol) |
| --- | --- | --- |
| C[NH+](C)c1cc2ccccc2o1 | N | 216.1 |

CN(C)c1ccc2cc(C#N)oc2c1:

| ion formed | atom | proton affinity (kcal/mol) |
| --- | --- | --- |
| C[NH+](C)c1ccc2cc(C#N)oc2c1 | N | 218.6 |
| CN(C)c1ccc2cc(C#[NH+])oc2c1 | N | 205.1 |

CN(C)c1ccc2cc(C(=O)O)oc2c1:

| ion formed | atom | proton affinity (kcal/mol) |
| --- | --- | --- |
| C[NH+](C)c1ccc2cc(C(=O)O)oc2c1 | N | 222.6 |
| CN(C)c1ccc2cc(C(O)=[OH+])oc2c1 | O | 215.5 |

CN(C)c1ccc2cc(Cl)oc2c1:

| ion formed | atom | proton affinity (kcal/mol) |
| --- | --- | --- |
| C[NH+](C)c1ccc2cc(Cl)oc2c1 | N | 224.8 |

CN(C)c1ccc2cc(N(C)C)oc2c1:

| ion formed | atom | proton affinity (kcal/mol) |
| --- | --- | --- |
| CN(C)c1cc2ccc([NH+](C)C)cc2o1 | N | 232.9 |
| CN(C)c1ccc2cc([NH+](C)C)oc2c1 | N | 222.1 |

CN(C)c1ccc2cc(N)oc2c1:

| ion formed | atom | proton affinity (kcal/mol) |
| --- | --- | --- |
| C[NH+](C)c1ccc2cc(N)oc2c1 | N | 231.9 |
| CN(C)c1ccc2cc([NH3+])oc2c1 | N | 209.1 |

CN(C)c1ccc2cc(O)oc2c1:

| ion formed | atom | proton affinity (kcal/mol) |
| --- | --- | --- |
| C[NH+](C)c1ccc2cc(O)oc2c1 | N | 228.4 |
| CN(C)c1ccc2cc([OH2+])oc2c1 | O | 174.4 |

CN(C)c1ccc2cc(S(C)(=O)=O)oc2c1:

| ion formed | atom | proton affinity (kcal/mol) |
| --- | --- | --- |
| C[NH+](C)c1ccc2cc(S(C)(=O)=O)oc2c1 | N | 220.3 |
| CN(C)c1ccc2cc(S(C)(=O)=[OH+])oc2c1 | O | 204.6 |